Calculated isomers (gas phase, 298.15 K, ±1.1 kJ/mol)

C10H16O3

{"isomer": "CC(=O)O[C@@H]1CCC[C@@H](C(C)=O)C1", "delta_h_relative_to_the_lowest_isomer_listed_kj_per_mol": 0.0}
{"isomer": "CC(=O)O[C@@H]1CCC[C@H](C(C)=O)C1", "delta_h_relative_to_the_lowest_isomer_listed_kj_per_mol": 1.8}

C4H12Si

{"isomer": "CCCC[SiH3]", "delta_h_relative_to_the_lowest_isomer_listed_kj_per_mol": 0.0}
{"isomer": "CC[C@@H](C)[SiH3]", "delta_h_relative_to_the_lowest_isomer_listed_kj_per_mol": 5.6}

C12H23N3O

{"isomer": "C[C@@H]1CNCCC[C@H]2C[C@@H](C(N)=O)NC[C@@H]21", "delta_h_relative_to_the_lowest_isomer_listed_kj_per_mol": 0.0}
{"isomer": "C[C@@H]1CNCCC[C@@H]2C[C@H](C(N)=O)NC[C@H]21", "delta_h_relative_to_the_lowest_isomer_listed_kj_per_mol": 0.0}
{"isomer": "C[C@@H]1CNCCC[C@@H]2C[C@@H](C(N)=O)NC[C@H]21", "delta_h_relative_to_the_lowest_isomer_listed_kj_per_mol": 4.8}
{"isomer": "C[C@@H]1CNCCC[C@H]2C[C@H](C(N)=O)NC[C@@H]21", "delta_h_relative_to_the_lowest_isomer_listed_kj_per_mol": 8.1}

C17H23N5OSi

{"isomer": "CO[C@@H]1[C@@H]([C@H](C)C#Cn2ccnc2)c2cncnc2N1[Si](C)(C)C", "delta_h_relative_to_the_lowest_isomer_listed_kj_per_mol": 0.0}
{"isomer": "CO[C@@H]1[C@@H]([C@@H](C)C#Cn2ccnc2)c2cncnc2N1[Si](C)(C)C", "delta_h_relative_to_the_lowest_isomer_listed_kj_per_mol": 1.6}
{"isomer": "CO[C@@H]1[C@H]([C@@H](C)C#Cn2ccnc2)c2cncnc2N1[Si](C)(C)C", "delta_h_relative_to_the_lowest_isomer_listed_kj_per_mol": 17.7}
{"isomer": "CO[C@@H]1[C@H]([C@H](C)C#Cn2ccnc2)c2cncnc2N1[Si](C)(C)C", "delta_h_relative_to_the_lowest_isomer_listed_kj_per_mol": 22.0}

C7H12FN

{"isomer": "NC/C=C/[C@@H]1C[C@H]1CF", "delta_h_relative_to_the_lowest_isomer_listed_kj_per_mol": 0.0}
{"isomer": "NC/C=C/[C@@H]1C[C@@H]1CF", "delta_h_relative_to_the_lowest_isomer_listed_kj_per_mol": 0.6}
{"isomer": "NC/C=C\\[C@@H]1C[C@@H]1CF", "delta_h_relative_to_the_lowest_isomer_listed_kj_per_mol": 3.3}
{"isomer": "NC/C=C\\[C@@H]1C[C@H]1CF", "delta_h_relative_to_the_lowest_isomer_listed_kj_per_mol": 7.0}

C16H18N4S

{"isomer": "c1ccc(S[C@@]23CCCC[C@H]2CNc2ncnnc23)cc1", "delta_h_relative_to_the_lowest_isomer_listed_kj_per_mol": 0.0}
{"isomer": "c1ccc(S[C@@]23CCCC[C@@H]2CNc2ncnnc23)cc1", "delta_h_relative_to_the_lowest_isomer_listed_kj_per_mol": 14.8}